Geometry and vibrations (computed, gas phase, Å, at the energy minimum)

C=CC[C@H]1C=CCC[C@H]1O, C9H14O

Frequencies (harmonic, cm-1): 60, 68, 121, 191, 207, 252, 318, 346, 370, 393, 441, 474, 594, 616, 644, 705, 780, 789, 880, 924, 935, 936, 958, 976, 988, 1003, 1034, 1049, 1075, 1100, 1119, 1150, 1194, 1199, 1242, 1262, 1269, 1295, 1318, 1344, 1359, 1365, 1384, 1393, 1426, 1441, 1458, 1482, 1487, 1497, 1691, 1696, 3007, 3020, 3033, 3040, 3068, 3080, 3085, 3099, 3139, 3144, 3158, 3168, 3233, 3803
Zero-point energy: 133.5 kcal/mol
Entropy at 298.15 K (vibrations below 60 cm^-1 counted as 60): 409.9 J/(mol K)
Rotational constants (GHz): 2.716, 0.839, 0.743

24
C=CC[C@H]1C=CCC[C@H]1O
H -0.7186 -3.3977 -0.0826
H 1.4779 -3.1849 1.0884
H 1.4408 1.0345 0.3820
H -1.0123 4.4489 0.1199
C -0.7214 2.4549 -0.5022
C -1.4168 3.4498 0.0474
C 1.2224 -2.4138 0.3599
H 1.7556 -2.6880 -0.5556
H -2.0777 -1.4265 -0.1064
H -2.2835 1.0170 -0.3732
C -1.0136 -1.3343 0.0821
H 0.2724 2.6509 -0.8890
O 1.3671 -0.0119 -1.3228
C -1.2212 1.0503 -0.6247
H 1.4309 -0.9255 1.9054
C -0.4760 0.0591 0.2805
C 1.0378 0.0752 0.0602
H -0.6549 0.3661 1.3172
H -2.4154 3.2881 0.4332
H 0.9134 -0.7804 -1.6808
C 1.6936 -1.0481 0.8522
H -1.1206 0.7183 -1.6603
H 2.7767 -0.9669 0.7679
C -0.2565 -2.4351 0.1014

C=CC[C@H]1C=CCC[C@@H]1O, C9H14O

Frequencies (harmonic, cm-1): 53, 104, 120, 188, 212, 297, 309, 362, 402, 435, 450, 463, 508, 548, 652, 700, 741, 854, 894, 912, 937, 943, 960, 985, 1001, 1031, 1046, 1069, 1093, 1106, 1119, 1132, 1188, 1219, 1240, 1267, 1274, 1301, 1322, 1335, 1355, 1357, 1377, 1400, 1428, 1442, 1459, 1486, 1488, 1502, 1686, 1702, 2962, 3005, 3019, 3020, 3043, 3067, 3070, 3102, 3139, 3142, 3147, 3169, 3235, 3802
Zero-point energy: 133.5 kcal/mol
Entropy at 298.15 K (vibrations below 60 cm^-1 counted as 60): 405.2 J/(mol K)
Rotational constants (GHz): 2.472, 0.911, 0.723

24
C=CC[C@H]1C=CCC[C@@H]1O
H -2.0717 -1.1680 -1.2727
O 1.0373 1.5153 0.8772
H 3.4369 1.3994 -2.2547
C -1.4587 -0.9344 2.1351
C -0.5177 0.1964 -0.4825
H -0.2606 -0.3464 -2.5396
C 2.7330 0.6270 -1.9797
C -0.6743 0.3649 2.0151
H -1.3594 1.2052 1.8809
H -2.7906 -2.1135 0.8011
C -2.0191 -1.3530 0.8084
H 1.0468 1.8095 -2.3313
H 0.9183 -0.5519 0.9220
H 1.6703 1.4890 0.1545
C 0.2633 0.3263 0.8262
H -2.2689 -0.8195 2.8568
H 3.1364 -0.3302 -1.6753
H -0.9628 1.1768 -0.6901
H 0.8672 -1.1417 -1.4519
H -0.0925 0.5579 2.9156
H -0.8171 -1.7298 2.5265
C -1.6137 -0.8291 -0.3497
C 0.3820 -0.1865 -1.6690
C 1.4158 0.8363 -2.0228